## Isomers of C10H9Br (calculated, gas phase, 298.15 K, machine-learned potential, ±0.9 kJ/mol)

isomer                ΔH relative to the lowest isomer listed (kJ/mol)
C=C(/C=C/Br)c1ccccc1  0.0
C=C(/C=C\Br)c1ccccc1  7.8